Computed proton affinities (gas phase, 298.15 K, from a machine-learned potential, ±0.5 kcal/mol):

N=C(O)Cc1ccccc1:

ion formed	atom	proton affinity (kcal/mol)
[NH2+]=C(O)Cc1ccccc1	N	224.8
N=C([OH2+])Cc1ccccc1	O	181.5

ClCOc1cccc(Cc2ccccc2)c1:

ion formed	atom	proton affinity (kcal/mol)
ClC[OH+]c1cccc(Cc2ccccc2)c1	O	183.9

CC(=O)NCCC(C)C#N:

ion formed	atom	proton affinity (kcal/mol)
CC(=[OH+])NCCC(C)C#N	O	216.6
CC(=O)NCCC(C)C#[NH+]	N	199.4